# Conformers of C1COCO[C@H]2C[C@@H]3CCC[C@@]32C1 (computed, isolated molecules, atoms numbered as in the SMILES, hydrogens last, from a machine-learned potential, ±0.1 kcal/mol)

conformer,shape,ΔE (kcal/mol)
1,differs in other angles,0.00
2,differs in other angles,4.28
3,differs in other angles,7.24